Tautomers (computed, isolated molecules, 298.15 K, from a machine-learned potential, ±0.7 kcal/mol):

| tautomer A | tautomer B | ΔH (A to B) (kcal/mol) | ΔG (A to B) (kcal/mol) |
| --- | --- | --- | --- |
| COC(=O)c1cccc(NC(O)=CC(C)C)c1 | COC(=O)c1cccc(NC(=O)CC(C)C)c1 | -24.5 | -24.4 |
| COC(=O)c1cccc(N=C(O)CC(C)C)c1 | COC(=O)c1cccc(NC(=O)CC(C)C)c1 | -11.4 | -11.4 |
| COC(=O)c1cccc(NC(O)=CC(F)(F)F)c1 | COC(=O)c1cccc(NC(=O)CC(F)(F)F)c1 | -20.3 | -20.5 |
| COC(=O)c1cccc(N=C(O)CC(F)(F)F)c1 | COC(=O)c1cccc(NC(=O)CC(F)(F)F)c1 | -11.3 | -11.5 |
| COC(=O)c1cccc(N=C(O)CC=O)c1 | COC(=O)c1cccc(NC(=O)CC=O)c1 | -12.3 | -12.4 |
| COC(=O)c1cccc(NC(=O)C=CO)c1 | COC(=O)c1cccc(NC(=O)CC=O)c1 | 2.1 | 1.2 |
| COC(=O)c1cccc(N=C(O)C=CO)c1 | COC(=O)c1cccc(NC(=O)CC=O)c1 | -9.5 | -10.6 |
| COC(=O)c1cccc(NC(O)=CC=O)c1 | COC(=O)c1cccc(NC(=O)CC=O)c1 | -4.6 | -5.7 |
| COC(=O)c1cccc(NC(O)=CCO)c1 | COC(=O)c1cccc(NC(=O)CCO)c1 | -22.4 | -22.7 |
| COC(=O)c1cccc(N=C(O)CCO)c1 | COC(=O)c1cccc(NC(=O)CCO)c1 | -10.9 | -11.1 |
| COC(=O)c1cccc(NC(O)=CCl)c1 | COC(=O)c1cccc(NC(=O)CCl)c1 | -23.1 | -23.3 |
| COC(=O)c1cccc(N=C(O)CCl)c1 | COC(=O)c1cccc(NC(=O)CCl)c1 | -13.4 | -13.8 |
| COC(=O)c1cccc(NC(O)=CN)c1 | COC(=O)c1cccc(NC(=O)CN)c1 | -23.7 | -23.5 |
| COC(=O)c1cccc(N=C(O)CN)c1 | COC(=O)c1cccc(NC(=O)CN)c1 | -13.3 | -13.4 |
| COC(=O)c1cccc(NC(O)C=N)c1 | COC(=O)c1cccc(NC(=O)CN)c1 | -22.3 | -22.4 |
| C=C(O)NC=C(O)Nc1cccc(C(=O)OC)c1 | COC(=O)c1cccc(NC(=O)CNC(C)=O)c1 | -49.8 | -49.5 |
| COC(=O)c1cccc(NC(O)=CNC(C)=O)c1 | COC(=O)c1cccc(NC(=O)CNC(C)=O)c1 | -21.1 | -21.5 |
| COC(=O)c1cccc(N=C(O)CNC(C)=O)c1 | COC(=O)c1cccc(NC(=O)CNC(C)=O)c1 | -12.2 | -12.5 |
| COC(=O)c1cccc(NC(=O)CN=C(C)O)c1 | COC(=O)c1cccc(NC(=O)CNC(C)=O)c1 | -12.6 | -12.2 |
| COC(=O)c1cccc(N=C(O)CSC)c1 | COC(=O)c1cccc(NC(=O)CSC)c1 | -13.3 | -13.5 |
| COC(=O)c1cccc(NC(O)=CSC)c1 | COC(=O)c1cccc(NC(=O)CSC)c1 | -20.1 | -20.0 |